Computed bonds broken and formed (isolated molecules, 298.15 K, bond dissociation enthalpies in kcal/mol, from a machine-learned potential, ±0.7 kcal/mol):

Oc1ccc2c(Cc3ccccc3)c[nH]c2c1 + C -> COc1ccc2c(Cc3ccccc3)c[nH]c2c1 + [H][H]
Broken: O-H in Oc1ccc2c(Cc3ccccc3)c[nH]c2c1 82.4, C-H in C 104.7
Formed: O-C in COc1ccc2c(Cc3ccccc3)c[nH]c2c1 59.8, H-H in [H][H] 104.1
ΔH = 187.1 - 163.9 = 23.2 kcal/mol

Sc1c[nH]c2cc(Cc3ccccc3)ccc12 + N -> NCc1ccccc1 + Sc1c[nH]c2ccccc12
Broken: C-C in Sc1c[nH]c2cc(Cc3ccccc3)ccc12 91.0, N-H in N 107.2
Formed: C-N in NCc1ccccc1 73.0, C-H in Sc1c[nH]c2ccccc12 113.0
ΔH = 198.2 - 186.0 = 12.2 kcal/mol